Tautomeric equilibria (calculated, gas phase, 298.15 K, ±1.7 kJ/mol)

tautomer A: tautomer B | ΔH (A to B) (kJ/mol) | ΔG (A to B) (kJ/mol)
Brc1cnc(Br)[nH]1: Brc1c[nH]c(Br)n1 | -4.8 | -4.5
Brc1cnc(C2CC2)[nH]1: Brc1c[nH]c(C2CC2)n1 | -6.7 | -6.9
BrC1=CNC(=Cc2ccccc2)N1: Brc1c[nH]c(Cc2ccccc2)n1 | -101.5 | -101.2
Brc1cnc(Cc2ccccc2)[nH]1: Brc1c[nH]c(Cc2ccccc2)n1 | -6.5 | -6.2
Brc1cnc[nH]1: Brc1c[nH]cn1 | -5.9 | -5.6
Brc1ncc(-c2ccccc2)[nH]1: Brc1nc(-c2ccccc2)c[nH]1 | -4.2 | -3.9
Brc1ncc(Cc2ccccc2)[nH]1: Brc1nc(Cc2ccccc2)c[nH]1 | -2.5 | -2.6
C#Cc1cnc(Br)[nH]1: C#Cc1c[nH]c(Br)n1 | 3.4 | 3.6
C#CC1=NC(C(=O)OC)N=C1: C#Cc1c[nH]c(C(=O)OC)n1 | -95.9 | -94.3
C#CC1=NC(=C(O)OC)N=C1: C#Cc1c[nH]c(C(=O)OC)n1 | -92.1 | -94.5
C#Cc1cnc(C(=O)OC)[nH]1: C#Cc1c[nH]c(C(=O)OC)n1 | 2.3 | 2.4
C#Cc1cnc(C)[nH]1: C#Cc1c[nH]c(C)n1 | 3.5 | 3.7
C#CC1=CNC(=C)N1: C#Cc1c[nH]c(C)n1 | -110.6 | -111.9
C#Cc1cnc(C2CC2)[nH]1: C#Cc1c[nH]c(C2CC2)n1 | 3.6 | 3.3
C#CC1=CNC(=CC)N1: C#Cc1c[nH]c(CC)n1 | -109.9 | -106.6
C#Cc1cnc(CC)[nH]1: C#Cc1c[nH]c(CC)n1 | 3.4 | 3.6
C#Cc1cnc(CN)[nH]1: C#Cc1c[nH]c(CN)n1 | 2.5 | 2.7